Calculated heats of reaction (isolated molecules, 298.15 K, ±0.7 kcal/mol)

reaction	type	ΔH (kcal/mol)
CN1CCC(C(=O)O)CC1 + chlorine (ClCl) ⇌ CN1CCC(Cl)(C(=O)O)CC1 + hydrogen chloride (Cl)	chlorination of a saturated carbon	-28.5
CN1CCC(C(=O)O)CC1 + methylamine (CN) ⇌ CNC(=O)C1CCN(C)CC1 + water (O)	condensation of the acid with methylamine	-6.2
CN1CCC(C(=O)O)CC1 + chlorine (ClCl) ⇌ CN1CCC(C(=O)O)C(Cl)C1 + hydrogen chloride (Cl)	chlorination of a saturated carbon	-29.3
CN1CCC(C(=O)O)CC1 + methane (C) ⇌ CC1CCN(C)CC1 + formic acid (O=CO)	exchange of groups with methane	8.8
c1cc(-c2ccn[nH]2)ccn1 + nitric acid (O[N+](=O)[O-]) ⇌ O=[N+]([O-])c1cc(-c2ccncc2)[nH]n1 + water (O)	nitration of the aromatic ring with nitric acid	-25.7
c1cc(-c2ccn[nH]2)ccn1 + nitric acid (O[N+](=O)[O-]) ⇌ O=[N+]([O-])c1cnccc1-c1ccn[nH]1 + water (O)	nitration of the aromatic ring with nitric acid	-24.6
c1cc(-c2ccn[nH]2)ccn1 + chlorine (ClCl) ⇌ Clc1cc(-c2ccncc2)[nH]n1 + hydrogen chloride (Cl)	chlorination of the aromatic ring	-27.3
c1cc(-c2ccn[nH]2)ccn1 + chlorine (ClCl) ⇌ Clc1cn[nH]c1-c1ccncc1 + hydrogen chloride (Cl)	chlorination of the aromatic ring	-25.6
O=C(C[N+](=O)[O-])NCCO + chlorine (ClCl) ⇌ O=C(C[N+](=O)[O-])NCC(O)Cl + hydrogen chloride (Cl)	chlorination of a saturated carbon	-34.9
O=C(C[N+](=O)[O-])NCCO ⇌ C=CNC(=O)C[N+](=O)[O-] + water (O)	loss of water	7.1
O=C(C[N+](=O)[O-])NCCO + chlorine (ClCl) ⇌ O=C(C[N+](=O)[O-])NC(Cl)CO + hydrogen chloride (Cl)	chlorination of a saturated carbon	-31.1
O=C(C[N+](=O)[O-])NCCO + methane (C) ⇌ CC(=O)NCCO + nitromethane (C[N+](=O)[O-])	exchange of groups with methane	0.3
CCN1CCN(C(C)C)CC1 + chlorine (ClCl) ⇌ CCN1CCN(C(C)C)CC1Cl + hydrogen chloride (Cl)	chlorination of a saturated carbon	-31.3
CCN1CCN(C(C)C)CC1 + methane (C) ⇌ ethane (CC) + CC(C)N1CCN(C)CC1	exchange of groups with methane	3.4
CCN1CCN(C(C)C)CC1 + chlorine (ClCl) ⇌ CCN1CCN(C(C)(C)Cl)CC1 + hydrogen chloride (Cl)	chlorination of a saturated carbon	-32.3